Reaction enthalpies from bond strengths (computed, gas phase, 298.15 K, bond dissociation enthalpies in kJ/mol, machine-learned potential, ±2 kJ/mol):

ON=CC1CC1B(O)O + chloromethane (CCl) → methane (C) + ON=CC1C(Cl)C1B(O)O
Broken: H-C in ON=CC1CC1B(O)O 457.2, C-Cl in chloromethane (CCl) 349.7
Formed: H-C in methane (C) 438.0, C-Cl in ON=CC1C(Cl)C1B(O)O 371.6
ΔH = 806.9 - 809.6 = -2.7 kJ/mol